Conformers, calculated (isolated molecules, atoms numbered as in the SMILES, hydrogens last, ±0.004 eV):

C=C(C)CC(=S)OCOc1ccccc1:

conformer: shape, energy above the lowest (eV)
1: C1-C2-C4-C5 -95°; C2-C4-C5-S6 -93°; C4-C5-O7-C8 -173°; C5-O7-C8-O9 178°; O7-C8-O9-C10 -77°, 0.000
2: C1-C2-C4-C5 -86°; C2-C4-C5-S6 111°; C4-C5-O7-C8 173°; C5-O7-C8-O9 -170°; O7-C8-O9-C10 76°, 0.004
3: C1-C2-C4-C5 -116°; C2-C4-C5-S6 -110°; C4-C5-O7-C8 179°; C5-O7-C8-O9 -80°; O7-C8-O9-C10 -74°, 0.047
4: C1-C2-C4-C5 115°; C2-C4-C5-S6 -88°; C4-C5-O7-C8 179°; C5-O7-C8-O9 -81°; O7-C8-O9-C10 -74°, 0.074

C=C(C)CC(=S)OCc1ccc(C#N)cc1:

1: C1-C2-C4-C5 -116°; C2-C4-C5-S6 -106°; C4-C5-O7-C8 -171°; C5-O7-C8-C9 77°; O7-C8-C9-C10 -139°, 0.000
2: C1-C2-C4-C5 -110°; C2-C4-C5-S6 -108°; C4-C5-O7-C8 -177°; C5-O7-C8-C9 173°; O7-C8-C9-C10 -47°, 0.035
3: C1-C2-C4-C5 -121°; C2-C4-C5-S6 81°; C4-C5-O7-C8 174°; C5-O7-C8-C9 -88°; O7-C8-C9-C10 -70°, 0.041
4: C1-C2-C4-C5 -119°; C2-C4-C5-S6 -115°; C4-C5-O7-C8 179°; C5-O7-C8-C9 -80°; O7-C8-C9-C10 -54°, 0.050
5: C1-C2-C4-C5 -114°; C2-C4-C5-S6 -110°; C4-C5-O7-C8 -178°; C5-O7-C8-C9 178°; O7-C8-C9-C10 -102°, 0.056

C=C(C)CC(=S)OCc1ccc(F)cc1:

1: C1-C2-C4-C5 -120°; C2-C4-C5-S6 -110°; C4-C5-O7-C8 -171°; C5-O7-C8-C9 78°; O7-C8-C9-C10 51°, 0.000
2: C1-C2-C4-C5 -121°; C2-C4-C5-S6 -119°; C4-C5-O7-C8 -177°; C5-O7-C8-C9 174°; O7-C8-C9-C10 125°, 0.035
3: C1-C2-C4-C5 -118°; C2-C4-C5-S6 -113°; C4-C5-O7-C8 178°; C5-O7-C8-C9 -83°; O7-C8-C9-C10 -60°, 0.042
4: C1-C2-C4-C5 108°; C2-C4-C5-S6 -101°; C4-C5-O7-C8 -178°; C5-O7-C8-C9 177°; O7-C8-C9-C10 -102°, 0.046
5: C1-C2-C4-C5 116°; C2-C4-C5-S6 -86°; C4-C5-O7-C8 -179°; C5-O7-C8-C9 -178°; O7-C8-C9-C10 -111°, 0.048

C=C(C)CC(=S)OCc1ccco1:

1: C1-C2-C4-C5 -123°; C2-C4-C5-S6 84°; C4-C5-O7-C8 171°; C5-O7-C8-C9 -85°; O7-C8-C9-C10 100°, 0.000
2: C1-C2-C4-C5 -116°; C2-C4-C5-S6 -107°; C4-C5-O7-C8 -179°; C5-O7-C8-C9 -180°; O7-C8-C9-C10 -105°, 0.025
3: C1-C2-C4-C5 -115°; C2-C4-C5-S6 89°; C4-C5-O7-C8 177°; C5-O7-C8-C9 180°; O7-C8-C9-C10 104°, 0.032
4: C1-C2-C4-C5 -117°; C2-C4-C5-S6 88°; C4-C5-O7-C8 178°; C5-O7-C8-C9 88°; O7-C8-C9-C10 -101°, 0.040

C=C(C)COC(=S)CCCO:

1: C1-C2-C4-O5 -1°; C2-C4-O5-C6 175°; C4-O5-C6-S7 0°; O5-C6-C8-C9 76°; C6-C8-C9-C10 56°, 0.000
2: C1-C2-C4-O5 -7°; C2-C4-O5-C6 178°; C4-O5-C6-S7 -1°; O5-C6-C8-C9 -94°; C6-C8-C9-C10 54°, 0.024
3: C1-C2-C4-O5 123°; C2-C4-O5-C6 174°; C4-O5-C6-S7 3°; O5-C6-C8-C9 131°; C6-C8-C9-C10 -72°, 0.034
4: C1-C2-C4-O5 -2°; C2-C4-O5-C6 179°; C4-O5-C6-S7 -3°; O5-C6-C8-C9 -68°; C6-C8-C9-C10 -67°, 0.050
5: C1-C2-C4-O5 -121°; C2-C4-O5-C6 -178°; C4-O5-C6-S7 0°; O5-C6-C8-C9 -80°; C6-C8-C9-C10 -179°, 0.060

C=C(C)COC(=S)CCc1ccccc1:

1: C1-C2-C4-O5 -121°; C2-C4-O5-C6 176°; C4-O5-C6-S7 5°; O5-C6-C8-C9 96°; C6-C8-C9-C10 -56°, 0.000
2: C1-C2-C4-O5 7°; C2-C4-O5-C6 -171°; C4-O5-C6-S7 -3°; O5-C6-C8-C9 -95°; C6-C8-C9-C10 57°, 0.001
3: C1-C2-C4-O5 120°; C2-C4-O5-C6 -175°; C4-O5-C6-S7 -5°; O5-C6-C8-C9 -51°; C6-C8-C9-C10 -54°, 0.021
4: C1-C2-C4-O5 -121°; C2-C4-O5-C6 -178°; C4-O5-C6-S7 1°; O5-C6-C8-C9 78°; C6-C8-C9-C10 -178°, 0.041